## Isomers (computed, isolated molecules, 298.15 K, ±1.3 kJ/mol)

### C11H10BrNO2

| isomer | ΔH relative to the lowest isomer listed (kJ/mol) |
| --- | --- |
| Cc1ccc([C@@H]2C(=O)NC(=O)[C@@H]2Br)cc1 | 3.2 |
| Cc1ccc([C@@H]2C(=O)NC(=O)[C@H]2Br)cc1 | 0.0 |

### C8H7ClFN

| isomer | ΔH relative to the lowest isomer listed (kJ/mol) |
| --- | --- |
| F[C@@H]1CN1c1ccc(Cl)cc1 | 17.7 |
| F[C@@H]1N[C@@H]1c1ccc(Cl)cc1 | 0.0 |
| F[N@@]1C[C@@H]1c1ccc(Cl)cc1 | 176.6 |

### C12H22BNO4S2

| isomer | ΔH relative to the lowest isomer listed (kJ/mol) |
| --- | --- |
| COB(O)[C@@H]1C[C@@H]2SC[C@@H](SC)C[C@@H]2NC[C@@H]1C(=O)O | 1.5 |
| COB(O)[C@@H]1C[C@@H]2SC[C@@H](SC)C[C@H]2NC[C@H]1C(=O)O | 0.1 |
| COB(O)[C@@H]1C[C@@H]2SC[C@H](SC)C[C@@H]2NC[C@H]1C(=O)O | 18.3 |
| COB(O)[C@@H]1C[C@@H]2SC[C@@H](SC)C[C@H]2NC[C@@H]1C(=O)O | 0.0 |